## Geometry, computed (isolated molecules, Å, at the energy minimum)

### O=C(/C=C/[C@H](O)Oc1ccccc1)[N+](=O)[O-], C10H9NO5

Rotational constants (GHz): 1.246, 0.213, 0.185

25
O=C(/C=C/[C@H](O)Oc1ccccc1)[N+](=O)[O-] C10H9NO5
H -0.403 5.031 -1.634
H 0.748 -3.054 -0.691
C -0.301 -2.349 0.987
C -0.541 -3.716 1.461
C 0.511 3.133 -2.039
H 0.293 -0.763 -1.735
H 0.963 3.456 -2.966
O 2.125 -0.782 -0.958
C 0.385 -2.190 -0.148
C 0.719 1.824 -1.607
O -1.568 -4.896 3.231
C 0.138 1.411 -0.414
H 2.561 -0.870 -0.104
N -1.318 -3.787 2.815
C -0.623 2.290 0.350
O 0.265 0.141 0.105
H -0.678 -1.521 1.560
H -1.058 1.938 1.274
C 0.742 -0.862 -0.744
O -0.232 -4.750 0.970
C -0.251 4.018 -1.290
O -1.604 -2.722 3.344
C -0.814 3.591 -0.090
H 1.349 1.159 -2.178
H -1.409 4.271 0.503

### O=C(/C=C\[C@H](O)Oc1ccccc1)[N+](=O)[O-], C10H9NO5

Rotational constants (GHz): 0.819, 0.460, 0.348

25
O=C(/C=C\[C@H](O)Oc1ccccc1)[N+](=O)[O-] C10H9NO5
H 2.426 0.387 3.133
C -0.072 0.301 0.864
C 1.381 0.084 -2.441
H -2.284 1.900 -1.002
H -2.095 -0.330 1.256
H 0.620 -0.535 4.562
H -1.641 -0.819 -0.830
O 2.331 0.780 -2.552
C -0.835 -0.503 2.986
C 0.096 0.196 -3.163
H 0.210 0.299 -4.233
C -1.387 0.200 -1.129
O -2.490 0.986 -0.784
N 1.540 -1.186 -1.541
C 0.427 -0.297 3.527
O 0.658 -2.028 -1.608
C -1.110 0.257 -2.602
O -0.213 0.617 -0.475
H -1.631 -0.895 3.603
C 1.439 0.223 2.725
O 2.544 -1.237 -0.867
H -1.984 0.365 -3.230
H 1.973 0.915 0.754
C 1.195 0.525 1.394
C -1.100 -0.201 1.652

### O=C(/C=C/[C@H](O)S)Cc1ccccc1, C11H12O2S

Rotational constants (GHz): 0.873, 0.312, 0.277

26
O=C(/C=C/[C@H](O)S)Cc1ccccc1 C11H12O2S
O 0.182 0.346 3.525
C 1.164 1.285 3.177
C -2.538 -1.393 -1.429
H -3.374 -1.981 -1.077
C -2.755 -0.291 -2.247
H 1.253 -2.271 -0.514
H 2.583 1.542 1.521
H -0.250 2.852 2.120
C -1.242 -1.744 -1.062
C 1.870 -0.238 -0.292
C 1.259 -1.358 -1.111
H 0.387 -0.579 1.324
C 1.241 0.016 1.031
C -0.380 0.105 -2.329
C -1.672 0.458 -2.696
S 0.538 3.001 3.192
H 1.889 -1.512 -1.985
H -0.299 0.695 4.279
C 1.730 0.956 1.841
H 0.463 0.691 -2.675
H 1.970 1.312 3.917
H -3.761 -0.019 -2.534
H -1.834 1.317 -3.332
H -1.076 -2.605 -0.426
C -0.152 -1.003 -1.511
O 2.803 0.419 -0.707

### O=C(/C=C\[C@H](O)S)Cc1ccccc1, C11H12O2S

Rotational constants (GHz): 1.115, 0.330, 0.299

26
O=C(/C=C\[C@H](O)S)Cc1ccccc1 C11H12O2S
C -1.179 1.702 0.186
H -2.805 -1.125 1.096
H -4.400 -0.279 -0.588
H 4.353 0.201 -2.323
C 0.876 -1.383 0.215
C 1.856 -1.778 -0.613
H 3.850 -2.004 -1.270
O 3.927 -0.865 0.354
C -1.435 0.509 0.864
H -3.935 1.838 -1.783
H -0.807 -0.925 2.325
C -2.076 2.179 -0.761
C -3.239 1.468 -1.044
H 1.614 -2.585 -1.296
S 3.049 0.114 -2.034
C -0.437 -0.003 1.875
C -2.599 -0.199 0.574
C -3.499 0.278 -0.374
C 0.889 -0.275 1.195
H -0.260 0.729 2.661
O 1.859 0.425 1.438
H -0.070 -1.907 0.144
H -0.272 2.253 0.399
H -1.867 3.103 -1.281
H 3.358 -0.237 0.834
C 3.248 -1.236 -0.791

### O=C(/C=C/[C@H](O)[N+](=O)[O-])CCO, C6H9NO5

Rotational constants (GHz): 1.949, 0.374, 0.343

21
O=C(/C=C/[C@H](O)[N+](=O)[O-])CCO C6H9NO5
C -0.137 0.995 1.566
C 0.335 1.787 2.773
O 2.110 0.212 1.401
H 0.710 1.102 3.537
H 1.524 -1.318 -0.532
C 0.972 0.160 0.969
O -2.546 -0.559 -2.849
H -0.967 0.339 1.840
C 0.683 -0.737 -0.176
O 0.342 -2.402 -2.420
H 2.096 2.249 2.179
H -0.509 1.677 0.797
O 1.313 2.746 2.430
N -1.385 -0.882 -3.009
O -0.654 -0.537 -3.920
H -1.374 -0.286 -0.411
H 0.797 -1.785 -3.008
H -1.532 -2.492 -1.690
C -0.513 -0.845 -0.754
H -0.503 2.337 3.195
C -0.760 -1.761 -1.920

### O=C(/C=C/[C@H](O)[SiH3])C(F)F, C5H8F2O2Si

Rotational constants (GHz): 2.039, 0.479, 0.456

18
O=C(/C=C/[C@H](O)[SiH3])C(F)F C5H8F2O2Si
H -0.316 2.351 1.313
H -0.686 -2.253 -3.439
O 1.555 1.497 0.976
O -1.999 -0.879 -1.796
C -0.788 -0.891 -1.743
Si 0.012 0.501 2.905
H 1.105 -0.228 -0.838
H 1.679 1.939 0.132
H 0.619 1.357 3.937
C -0.561 0.592 0.178
H -1.420 0.300 3.195
H -1.645 0.615 0.211
H 0.703 -0.795 2.820
C 0.161 1.367 1.217
F 0.828 -0.942 -3.455
F 0.740 -2.646 -2.091
C 0.029 -0.147 -0.771
C -0.018 -1.739 -2.753